**Vibrations, computed (gas phase, harmonic)**

O=S(=O)(N[C@]12CSC[C@@]1(/N=N/c1cnoc1)CCS2)c1cnsn1, C11H12N6O3S4

Harmonic vibrations (cm^-1): 14, 30, 35, 42, 54, 63, 77, 95, 118, 131, 150, 158, 186, 198, 230, 258, 268, 302, 319, 331, 340, 374, 385, 403, 420, 482, 492, 525, 538, 572, 585, 597, 606, 618, 659, 664, 688, 707, 715, 732, 742, 765, 796, 815, 840, 853, 859, 865, 869, 894, 907, 908, 913, 932, 958, 962, 978, 1011, 1025, 1033, 1069, 1089, 1123, 1156, 1157, 1177, 1187, 1202, 1213, 1214, 1244, 1259, 1278, 1294, 1306, 1306, 1318, 1356, 1370, 1406, 1413, 1462, 1478, 1483, 1494, 1496, 1499, 1507, 1571, 1634, 3066, 3076, 3080, 3094, 3122, 3127, 3140, 3162, 3246, 3259, 3278, 3488
Zero-point energy: 657.9 kJ/mol
Entropy at 298.15 K (vibrations below 60 cm^-1 counted as 60): 644.5 J/(mol K)
Rotational constants (GHz): 0.216, 0.191, 0.128

O=S(=O)(N[C@]12NCCC[C@H]1CCCS2)[C@@]12COC[C@@H]1SC[C@H]2O, C14H24N2O4S3

Harmonic vibrations (cm^-1): 26, 49, 51, 94, 99, 114, 132, 138, 169, 182, 192, 200, 227, 234, 256, 274, 298, 306, 310, 339, 343, 349, 368, 376, 415, 421, 432, 449, 456, 468, 498, 525, 551, 570, 593, 608, 631, 666, 679, 695, 720, 740, 757, 761, 825, 839, 863, 867, 872, 888, 890, 914, 932, 951, 964, 965, 981, 991, 993, 1017, 1020, 1046, 1054, 1071, 1080, 1089, 1101, 1114, 1120, 1134, 1149, 1154, 1162, 1183, 1200, 1201, 1209, 1222, 1228, 1233, 1254, 1262, 1267, 1298, 1302, 1304, 1316, 1321, 1328, 1339, 1352, 1367, 1374, 1376, 1383, 1396, 1396, 1408, 1410, 1432, 1446, 1470, 1474, 1487, 1490, 1491, 1496, 1504, 1504, 1517, 1532, 3011, 3020, 3024, 3031, 3034, 3037, 3042, 3046, 3051, 3071, 3076, 3081, 3084, 3092, 3104, 3105, 3105, 3125, 3137, 3141, 3150, 3515, 3536, 3727
Zero-point energy: 1034.3 kJ/mol
Entropy at 298.15 K (vibrations below 60 cm^-1 counted as 60): 620.1 J/(mol K)
Rotational constants (GHz): 0.370, 0.174, 0.158